Calculated isomers (isolated molecules, 298.15 K)

**C7H14OSi (±0.19 kcal/mol)**

isomer	ΔH relative to the lowest isomer listed (kcal/mol)
C[Si](C)(C)/C=C/[C@@H]1CO1	0.0
C[Si](C)(C)/C=C\[C@@H]1CO1	1.2

**C8H14N2O3 (±0.2 kcal/mol)**

isomer	ΔH relative to the lowest isomer listed (kcal/mol)
CC(=O)CCN1CO[C@@]2(O)CN[C@@H]12	0.0
CC(=O)CCN1CO[C@@]2(O)CN[C@H]12	38.1

**C9H12F3N (±0.2 kcal/mol)**

isomer	ΔH relative to the lowest isomer listed (kcal/mol)
N#CC[C@H]1CC[C@H](C(F)(F)F)CC1	0.0
N#CC[C@H]1CC[C@@H](C(F)(F)F)CC1	2.1

**C10H10N2O4 (±0.3 kcal/mol)**

isomer	ΔH relative to the lowest isomer listed (kcal/mol)
CC(=O)O[C@@H]1N[C@H]1c1ccc([N+](=O)[O-])cc1	0.0
CC(=O)O[C@@H]1N[C@@H]1c1ccc([N+](=O)[O-])cc1	1.6

**C6H5BN4O3S2 (±0.7 kcal/mol)**

isomer	ΔH relative to the lowest isomer listed (kcal/mol)
O=C(Nc1cscn1)OB(O)c1cnsn1	0.0
O=C(Nc1cnsc1B(O)O)c1ncsn1	4.3

**C9H16N2S (±0.2 kcal/mol)**

isomer	ΔH relative to the lowest isomer listed (kcal/mol)
C1C[C@@H]2NCS[C@@H]3NCC[C@]23C1	0.0
C1C[C@@H]2NCS[C@H]3NCC[C@@]23C1	0.3
C1C[C@@H]2NCS[C@@H]3NCC[C@@]23C1	3.5
C1C[C@@H]2NCS[C@H]3NCC[C@]23C1	27.9

**C15H17Cl2NO4S (±0.3 kcal/mol)**

isomer	ΔH relative to the lowest isomer listed (kcal/mol)
C[C@@H](O)[C@@H]1CS[C@H]2O[C@H]([C@@](CCl)(C(=O)O)c3cncc(Cl)c3)[C@@H]12	0.0
C[C@@H](O)[C@@H]1CS[C@@H]2O[C@@H]([C@@](CCl)(C(=O)O)c3cncc(Cl)c3)[C@H]12	2.2
C[C@@H](O)[C@@H]1CS[C@H]2O[C@@H]([C@@](CCl)(C(=O)O)c3cncc(Cl)c3)[C@@H]12	7.5
C[C@@H](O)[C@@H]1CS[C@H]2O[C@H]([C@](CCl)(C(=O)O)c3cncc(Cl)c3)[C@H]12	37.0

**C10H11NO3S (±0.2 kcal/mol)**

isomer	ΔH relative to the lowest isomer listed (kcal/mol)
COC[C@@H]1C(=O)NC(=O)[C@H]1c1cccs1	0.0
COC[C@@H]1C(=O)NC(=O)[C@@H]1c1cccs1	0.6